# Conformers, calculated (gas phase, atoms numbered as in the SMILES, hydrogens last, ±0.4 kJ/mol)

## OC[C@H]1CC[C@H](F)C1

{"conformer": "1", "shape": "H9-O1-C2-C3 -180°; O1-C2-C3-C4 -61°", "delta_e_kj_per_mol": 0.0}
{"conformer": "2", "shape": "H9-O1-C2-C3 -178°; O1-C2-C3-C4 -180°", "delta_e_kj_per_mol": 1.9}
{"conformer": "3", "shape": "H9-O1-C2-C3 -77°; O1-C2-C3-C4 -59°", "delta_e_kj_per_mol": 2.4}
{"conformer": "4", "shape": "H9-O1-C2-C3 -75°; O1-C2-C3-C4 -61°", "delta_e_kj_per_mol": 6.9}

19
OC[C@H]1CC[C@H](F)C1 conformer 1, 0.0 kJ/mol
O -0.4479 2.0562 1.1509
C -1.3956 1.3565 0.3517
C -0.7365 0.1112 -0.1986
C 0.4923 0.3997 -1.0917
C 1.5389 -0.6779 -0.7380
C 0.8059 -1.6741 0.1422
F 0.1178 -2.5780 -0.6799
C -0.2108 -0.8376 0.8831
H -0.8678 2.8419 1.5014
H -1.7368 1.9874 -0.4746
H -2.2677 1.0785 0.9514
H -1.4882 -0.4194 -0.7855
H 0.8810 1.3941 -0.8816
H 0.2203 0.3646 -2.1446
H 2.3595 -0.2469 -0.1642
H 1.9650 -1.1752 -1.6065
H 1.4560 -2.2708 0.7794
H -0.9866 -1.4446 1.3465
H 0.3011 -0.2657 1.6586

19
OC[C@H]1CC[C@H](F)C1 conformer 2, 1.9 kJ/mol
O 1.5105 2.1138 1.1141
C 0.3285 1.8578 0.3684
C -0.0331 0.4034 0.5425
C -1.3127 0.0206 -0.2358
C -1.0234 -1.3462 -0.8924
C 0.2654 -1.8281 -0.2528
F -0.0440 -2.4359 0.9701
C 1.0404 -0.5600 0.0284
H 1.7267 3.0437 1.0362
H -0.4942 2.4901 0.7167
H 0.4899 2.0661 -0.6961
H -0.1836 0.2172 1.6062
H -1.5406 0.7707 -0.9950
H -2.1704 -0.0300 0.4308
H -0.8589 -1.2361 -1.9645
H -1.8204 -2.0728 -0.7517
H 0.8037 -2.5698 -0.8404
H 1.4585 -0.1894 -0.9121
H 1.8577 -0.7151 0.7275

19
OC[C@H]1CC[C@H](F)C1 conformer 3, 2.4 kJ/mol
O -1.0503 2.2537 0.6951
C -0.6300 1.8477 -0.6011
C -0.0258 0.4544 -0.6296
C 1.2108 0.2955 0.2726
C 1.2116 -1.1784 0.7361
C -0.0130 -1.8149 0.0917
F 0.3555 -2.3497 -1.1493
C -0.9600 -0.6608 -0.1569
H -1.8781 1.8148 0.8945
H -1.4610 1.9114 -1.3091
H 0.1188 2.5772 -0.9071
H 0.2522 0.2426 -1.6650
H 1.1172 0.9636 1.1276
H 2.1242 0.5608 -0.2560
H 1.1286 -1.2498 1.8201
H 2.1043 -1.7240 0.4381
H -0.4402 -2.6359 0.6645
H -1.7463 -0.9179 -0.8650
H -1.4186 -0.3904 0.7989

19
OC[C@H]1CC[C@H](F)C1 conformer 4, 6.9 kJ/mol
O 0.1306 -1.9780 -1.2276
C 0.2032 -0.6921 -1.8302
C 0.0755 0.4377 -0.8211
C -1.2833 0.3973 -0.0774
C -0.9532 0.6560 1.3918
C 0.3895 -0.0295 1.5411
F 1.0596 0.3649 2.6914
C 1.1478 0.3778 0.2884
H 0.9599 -2.1451 -0.7768
H -0.6258 -0.6524 -2.5361
H 1.1323 -0.5889 -2.3977
H 0.1749 1.3731 -1.3743
H -1.9936 1.1157 -0.4806
H -1.7159 -0.5976 -0.1861
H -0.8117 1.7219 1.5813
H -1.7034 0.2790 2.0833
H 0.2652 -1.1121 1.6022
H 1.5723 1.3649 0.4723
H 1.9763 -0.2926 0.0560

## OC[C@H]1CC[C@@H](F)C1

{"conformer": "1", "shape": "H9-O1-C2-C3 -38°; O1-C2-C3-C4 -52°", "delta_e_kj_per_mol": 0.0}
{"conformer": "2", "shape": "H9-O1-C2-C3 174°; O1-C2-C3-C4 176°", "delta_e_kj_per_mol": 1.4}
{"conformer": "3", "shape": "H9-O1-C2-C3 -64°; O1-C2-C3-C4 63°", "delta_e_kj_per_mol": 2.5}
{"conformer": "4", "shape": "H9-O1-C2-C3 64°; O1-C2-C3-C4 59°", "delta_e_kj_per_mol": 4.2}
{"conformer": "5", "shape": "H9-O1-C2-C3 82°; O1-C2-C3-C4 -161°", "delta_e_kj_per_mol": 5.0}

19
OC[C@H]1CC[C@@H](F)C1 conformer 1, 0.0 kJ/mol
O 1.7270 -1.5423 0.4338
C 1.6958 -0.7160 -0.7145
C 0.4370 0.1341 -0.8338
C -0.8613 -0.7002 -0.7148
C -1.7677 0.0775 0.2459
C -0.7935 0.7645 1.1775
F -0.2813 -0.1935 2.0752
C 0.3332 1.2144 0.2715
H 1.3451 -1.0654 1.1764
H 1.7670 -1.3904 -1.5683
H 2.5722 -0.0591 -0.7368
H 0.4846 0.6256 -1.8068
H -0.6215 -1.6727 -0.2876
H -1.3320 -0.8666 -1.6813
H -2.4777 -0.5456 0.7856
H -2.3269 0.8508 -0.2849
H -1.2235 1.5525 1.7916
H 1.2589 1.3532 0.8305
H 0.0647 2.1792 -0.1591

19
OC[C@H]1CC[C@@H](F)C1 conformer 2, 1.4 kJ/mol
O 0.4861 -2.6809 0.6709
C -0.5014 -1.6642 0.5565
C -0.0158 -0.6490 -0.4539
C -1.0890 0.4346 -0.7093
C -0.3342 1.7662 -0.6809
C 0.7565 1.5172 0.3387
F 0.1695 1.5234 1.6132
C 1.2368 0.1130 0.0324
H 0.2295 -3.2772 1.3752
H -0.6627 -1.1663 1.5180
H -1.4539 -2.0887 0.2235
H 0.2127 -1.1881 -1.3735
H -1.8246 0.4197 0.0967
H -1.6239 0.2752 -1.6432
H -0.9549 2.6207 -0.4198
H 0.1364 1.9645 -1.6459
H 1.5439 2.2685 0.3568
H 1.6998 -0.3533 0.8997
H 1.9892 0.1648 -0.7550

19
OC[C@H]1CC[C@@H](F)C1 conformer 3, 2.5 kJ/mol
O -2.3265 -1.5066 0.9275
C -1.6718 -0.9580 -0.2050
C -0.7533 0.1967 0.1459
C 0.4106 -0.2201 1.0657
C 1.5777 0.6616 0.6220
C 1.4182 0.6847 -0.8833
F 1.8499 -0.5517 -1.3821
C -0.0811 0.8012 -1.1108
H -1.6592 -1.8887 1.5006
H -1.0976 -1.7263 -0.7352
H -2.4665 -0.6193 -0.8683
H -1.3515 0.9590 0.6477
H 0.1734 -0.1091 2.1219
H 0.6692 -1.2667 0.8838
H 1.4549 1.6779 1.0027
H 2.5565 0.2954 0.9239
H 2.0067 1.4450 -1.3928
H -0.3546 1.8479 -1.2375
H -0.3550 0.2770 -2.0267

19
OC[C@H]1CC[C@@H](F)C1 conformer 4, 4.2 kJ/mol
O 1.3992 1.8625 -1.7177
C 1.5493 0.7393 -0.8635
C 0.4032 0.5831 0.1166
C -0.9653 0.4282 -0.5673
C -1.7511 -0.4777 0.3792
C -0.7109 -1.4890 0.8131
F -0.5178 -2.3940 -0.2378
C 0.5659 -0.6802 0.9974
H 1.4239 2.6533 -1.1761
H 1.5828 -0.1300 -1.5207
H 2.5011 0.7868 -0.3247
H 0.3819 1.4661 0.7626
H -0.8378 -0.0703 -1.5291
H -1.4529 1.3818 -0.7538
H -2.0822 0.0801 1.2584
H -2.6183 -0.9551 -0.0720
H -0.9876 -2.0824 1.6824
H 0.6916 -0.4177 2.0470
H 1.4250 -1.2848 0.7060

## O=C(/C=C/O)Cc1cccs1

{"conformer": "1", "shape": "O1-C2-C3-C4 0°; C3-C4-O5-H14 0°; O1-C2-C6-C7 -134°; C2-C6-C7-C8 -112°", "delta_e_kj_per_mol": 0.0}
{"conformer": "2", "shape": "O1-C2-C3-C4 3°; C3-C4-O5-H14 0°; O1-C2-C6-C7 123°; C2-C6-C7-C8 -65°", "delta_e_kj_per_mol": 0.4}
{"conformer": "3", "shape": "O1-C2-C3-C4 179°; C3-C4-O5-H14 1°; O1-C2-C6-C7 -105°; C2-C6-C7-C8 -128°", "delta_e_kj_per_mol": 2.2}
{"conformer": "4", "shape": "O1-C2-C3-C4 -1°; C3-C4-O5-H14 -179°; O1-C2-C6-C7 -121°; C2-C6-C7-C8 -110°", "delta_e_kj_per_mol": 3.4}

19
O=C(/C=C/O)Cc1cccs1 conformer 1, 0.0 kJ/mol
O -0.1716 1.8393 -2.3320
C -0.1504 0.8743 -1.5924
C 1.0436 0.0386 -1.3937
C 2.1708 0.3345 -2.0533
O 3.3362 -0.3303 -1.9752
C -1.4053 0.4583 -0.8330
C -1.1663 0.1572 0.6118
C -1.2424 -1.0516 1.2474
C -0.9119 -0.9784 2.6290
C -0.5852 0.2889 3.0156
S -0.6804 1.3911 1.7088
H 0.9941 -0.7944 -0.7037
H 2.2188 1.1769 -2.7281
H 3.2439 -1.0627 -1.3590
H -1.7930 -0.4463 -1.3080
H -2.1388 1.2503 -0.9712
H -1.5337 -1.9593 0.7391
H -0.9234 -1.8215 3.3019
H -0.3049 0.6349 3.9958

19
O=C(/C=C/O)Cc1cccs1 conformer 2, 0.4 kJ/mol
O -2.5143 0.3931 -1.1148
C -1.6850 0.1815 -0.2509
C -1.1295 1.2380 0.6097
C -1.5787 2.4935 0.4872
O -1.1760 3.5569 1.2042
C -1.1659 -1.2285 -0.0025
C 0.3256 -1.3022 -0.1327
C 1.0778 -1.0946 -1.2566
C 2.4752 -1.1937 -1.0151
C 2.7618 -1.4704 0.2911
S 1.3338 -1.6149 1.2236
H -0.3632 0.9805 1.3306
H -2.3387 2.7468 -0.2376
H -0.4980 3.2820 1.8285
H -1.4702 -1.5333 1.0012
H -1.6540 -1.8856 -0.7194
H 0.6409 -0.8750 -2.2198
H 3.2311 -1.0675 -1.7743
H 3.7271 -1.6067 0.7476

19
O=C(/C=C/O)Cc1cccs1 conformer 3, 2.2 kJ/mol
O 2.0455 1.4286 1.7298
C 1.4967 1.0964 0.6949
C 2.2066 0.2798 -0.2919
C 1.6619 -0.1380 -1.4425
O 2.2746 -0.8936 -2.3729
C 0.0533 1.5154 0.4387
C -0.9111 0.3794 0.6043
C -1.8724 -0.0427 -0.2720
C -2.6173 -1.1546 0.2104
C -2.2024 -1.5559 1.4465
S -0.9142 -0.5883 2.0278
H 3.2227 0.0113 -0.0275
H 0.6472 0.0912 -1.7318
H 3.1679 -1.0962 -2.0791
H -0.0575 1.9179 -0.5689
H -0.1586 2.3129 1.1493
H -2.0434 0.4329 -1.2271
H -3.4176 -1.6309 -0.3340
H -2.5818 -2.3657 2.0459

19
O=C(/C=C/O)Cc1cccs1 conformer 4, 3.4 kJ/mol
O -1.2344 -2.5134 -0.1440
C -1.0692 -1.3273 0.0733
C -0.6617 -0.7951 1.3825
C -0.4759 -1.6419 2.3994
O -0.1170 -1.2162 3.6282
C -1.2853 -0.2978 -1.0282
C -0.0539 0.5098 -1.2967
C 0.1720 1.8303 -1.0210
C 1.4827 2.2573 -1.3722
C 2.2297 1.2478 -1.9061
S 1.3469 -0.2171 -1.9841
H -0.5132 0.2676 1.5104
H -0.6127 -2.7070 2.2570
H -0.0246 -1.9699 4.2124
H -2.0775 0.3845 -0.7125
H -1.6213 -0.8333 -1.9141
H -0.5799 2.4724 -0.5857
H 1.8500 3.2626 -1.2377
H 3.2454 1.2868 -2.2609